Calculated bond dissociation enthalpies (isolated molecules, 298.15 K, ±0.03 eV):

**CC(C)c1ccc(OC(F)(F)F)cc1**

| bond | radicals formed | bond dissociation enthalpy (eV) |
| --- | --- | --- |
| C-F | CC(C)c1ccc(O[C](F)F)cc1 + [F] (fluorine atom) | 5.527 |
| C-H | CC(C)c1c[c]c(OC(F)(F)F)cc1 + [H] (hydrogen atom) | 4.955 |
| C-H | CC(C)c1[c]cc(OC(F)(F)F)cc1 + [H] (hydrogen atom) | 4.874 |
| C-O | CC(C)c1cc[c]cc1 + [O]C(F)(F)F | 4.815 |
| C-H | [CH2]C(C)c1ccc(OC(F)(F)F)cc1 + [H] (hydrogen atom) | 4.432 |
| C-C | C[CH]C (isopropyl radical) + FC(F)(F)Oc1cc[c]cc1 | 4.404 |
| C-H | C[C](C)c1ccc(OC(F)(F)F)cc1 + [H] (hydrogen atom) | 3.773 |
| C-O | CC(C)c1ccc([O])cc1 + F[C](F)F | 3.510 |
| C-C | [CH3] (methyl radical) + C[CH]c1ccc(OC(F)(F)F)cc1 | 3.325 |

**CCc1ccc(-c2ccccc2)cc1**

| bond | radicals formed | bond dissociation enthalpy (eV) |
| --- | --- | --- |
| C-C | CCc1cc[c]cc1 + [c]1ccccc1 (phenyl radical) | 5.126 |
| C-H | CCc1ccc(-c2cc[c]cc2)cc1 + [H] (hydrogen atom) | 4.898 |
| C-H | CCc1ccc(-c2c[c]ccc2)cc1 + [H] (hydrogen atom) | 4.879 |
| C-H | CCc1ccc(-c2[c]cccc2)cc1 + [H] (hydrogen atom) | 4.877 |
| C-H | CCc1[c]cc(-c2ccccc2)cc1 + [H] (hydrogen atom) | 4.876 |
| C-H | CCc1c[c]c(-c2ccccc2)cc1 + [H] (hydrogen atom) | 4.872 |
| C-C | [CH2]C (ethyl radical) + [c]1ccc(-c2ccccc2)cc1 | 4.446 |
| C-H | [CH2]Cc1ccc(-c2ccccc2)cc1 + [H] (hydrogen atom) | 4.413 |
| C-H | C[CH]c1ccc(-c2ccccc2)cc1 + [H] (hydrogen atom) | 3.762 |
| C-C | [CH3] (methyl radical) + [CH2]c1ccc(-c2ccccc2)cc1 | 3.330 |

**CCc1ccc(-c2ccncc2)cc1**

| bond | radicals formed | bond dissociation enthalpy (eV) |
| --- | --- | --- |
| C-C | CCc1cc[c]cc1 + [c]1ccncc1 | 5.119 |
| C-H | CCc1ccc(-c2[c]cncc2)cc1 + [H] (hydrogen atom) | 4.899 |
| C-H | CCc1[c]cc(-c2ccncc2)cc1 + [H] (hydrogen atom) | 4.884 |
| C-H | CCc1c[c]c(-c2ccncc2)cc1 + [H] (hydrogen atom) | 4.874 |
| C-H | CCc1ccc(-c2c[c]ncc2)cc1 + [H] (hydrogen atom) | 4.654 |
| C-C | [CH2]C (ethyl radical) + [c]1ccc(-c2ccncc2)cc1 | 4.455 |
| C-H | [CH2]Cc1ccc(-c2ccncc2)cc1 + [H] (hydrogen atom) | 4.416 |
| C-H | C[CH]c1ccc(-c2ccncc2)cc1 + [H] (hydrogen atom) | 3.760 |
| C-C | [CH3] (methyl radical) + [CH2]c1ccc(-c2ccncc2)cc1 | 3.334 |